**Calculated bond dissociation enthalpies (isolated molecules, 298.15 K, from a machine-learned potential, ±2 kJ/mol)**

**OC(NC1CCCN1)c1nnc2ccccc2n1**

| bond | radicals formed | bond dissociation enthalpy (kJ/mol) |
| --- | --- | --- |
| C-O | hydroxyl radical, [OH] + [CH](NC1CCCN1)c1nnc2ccccc2n1 | 311.7 |
| C-N | O[CH]c1nnc2ccccc2n1 + [NH]C1CCCN1 | 284.9 |
| C-N | [NH]C(O)c1nnc2ccccc2n1 + [CH]1CCCN1 | 345.1 |
| C-C | O[CH]NC1CCCN1 + [c]1nnc2ccccc2n1 | 407.7 |
| O-H | [O]C(NC1CCCN1)c1nnc2ccccc2n1 + hydrogen atom, [H] | 458.0 |
| C-H | O[C](NC1CCCN1)c1nnc2ccccc2n1 + hydrogen atom, [H] | 283.4 |
| N-H | OC([N]C1CCCN1)c1nnc2ccccc2n1 + hydrogen atom, [H] | 413.5 |
| C-H | OC(N[C]1CCCN1)c1nnc2ccccc2n1 + hydrogen atom, [H] | 382.7 |
| C-H | OC(NC1[CH]CCN1)c1nnc2ccccc2n1 + hydrogen atom, [H] | 409.2 |
| C-H | OC(NC1C[CH]CN1)c1nnc2ccccc2n1 + hydrogen atom, [H] | 406.7 |
| C-H | OC(NC1CC[CH]N1)c1nnc2ccccc2n1 + hydrogen atom, [H] | 379.5 |
| N-H | OC(NC1CCC[N]1)c1nnc2ccccc2n1 + hydrogen atom, [H] | 390.9 |
| C-H | OC(NC1CCCN1)c1nnc2[c]cccc2n1 + hydrogen atom, [H] | 482.0 |
| C-H | OC(NC1CCCN1)c1nnc2c[c]ccc2n1 + hydrogen atom, [H] | 474.5 |
| C-H | OC(NC1CCCN1)c1nnc2cc[c]cc2n1 + hydrogen atom, [H] | 472.7 |
| C-H | OC(NC1CCCN1)c1nnc2ccc[c]c2n1 + hydrogen atom, [H] | 481.9 |

**OC(Nc1nn[nH]n1)C(F)F**

| bond | radicals formed | bond dissociation enthalpy (kJ/mol) |
| --- | --- | --- |
| C-O | hydroxyl radical, [OH] + FC(F)[CH]Nc1nn[nH]n1 | 381.1 |
| C-N | O[CH]C(F)F + [NH]c1nn[nH]n1 | 338.0 |
| C-N | [NH]C(O)C(F)F + [c]1nn[nH]n1 | 476.4 |
| C-C | O[CH]Nc1nn[nH]n1 + F[CH]F | 376.0 |
| C-F | OC([CH]F)Nc1nn[nH]n1 + fluorine atom, [F] | 506.6 |
| O-H | [O]C(Nc1nn[nH]n1)C(F)F + hydrogen atom, [H] | 461.1 |
| C-H | O[C](Nc1nn[nH]n1)C(F)F + hydrogen atom, [H] | 389.0 |
| N-H | OC([N]c1nn[nH]n1)C(F)F + hydrogen atom, [H] | 405.3 |
| N-H | OC(NC1=N[N]N=N1)C(F)F + hydrogen atom, [H] | 403.4 |
| C-H | OC(Nc1nn[nH]n1)[C](F)F + hydrogen atom, [H] | 434.8 |

**OC(O)(NC1CCCC(C(F)(F)F)C1)c1ccnnc1**

| bond | radicals formed | bond dissociation enthalpy (kJ/mol) |
| --- | --- | --- |
| C-O | hydroxyl radical, [OH] + O[C](NC1CCCC(C(F)(F)F)C1)c1ccnnc1 | 360.6 |
| C-N | O[C](O)c1ccnnc1 + [NH]C1CCCC(C(F)(F)F)C1 | 315.1 |
| C-N | [NH]C(O)(O)c1ccnnc1 + FC(F)(F)C1C[CH]CCC1 | 363.0 |
| C-C | OC(O)(NC1C[CH]CCC1)c1ccnnc1 + F[C](F)F | 420.5 |
| C-F | OC(O)(NC1CCCC([C](F)F)C1)c1ccnnc1 + fluorine atom, [F] | 534.7 |
| C-C | O[C](O)NC1CCCC(C(F)(F)F)C1 + [c]1ccnnc1 | 407.5 |
| O-H | [O]C(O)(NC1CCCC(C(F)(F)F)C1)c1ccnnc1 + hydrogen atom, [H] | 438.0 |
| N-H | OC(O)([N]C1CCCC(C(F)(F)F)C1)c1ccnnc1 + hydrogen atom, [H] | 408.3 |
| C-H | OC(O)(N[C]1CCCC(C(F)(F)F)C1)c1ccnnc1 + hydrogen atom, [H] | 382.2 |
| C-H | OC(O)(NC1[CH]CCC(C(F)(F)F)C1)c1ccnnc1 + hydrogen atom, [H] | 417.1 |
| C-H | OC(O)(NC1C[CH]CC(C(F)(F)F)C1)c1ccnnc1 + hydrogen atom, [H] | 417.2 |
| C-H | OC(O)(NC1CC[CH]C(C(F)(F)F)C1)c1ccnnc1 + hydrogen atom, [H] | 419.4 |
| C-H | OC(O)(NC1CCC[C](C(F)(F)F)C1)c1ccnnc1 + hydrogen atom, [H] | 416.8 |
| C-H | OC(O)(NC1[CH]C(C(F)(F)F)CCC1)c1ccnnc1 + hydrogen atom, [H] | 421.0 |
| C-H | OC(O)(NC1CCCC(C(F)(F)F)C1)c1[c]cnnc1 + hydrogen atom, [H] | 466.2 |
| C-H | OC(O)(NC1CCCC(C(F)(F)F)C1)c1c[c]nnc1 + hydrogen atom, [H] | 455.8 |
| C-H | OC(O)(NC1CCCC(C(F)(F)F)C1)c1[c]nncc1 + hydrogen atom, [H] | 455.7 |

**OC(O)OC1CCCCS1**

| bond | radicals formed | bond dissociation enthalpy (kJ/mol) |
| --- | --- | --- |
| C-O | hydroxyl radical, [OH] + O[CH]OC1CCCCS1 | 435.0 |
| C-O | O[CH]O + [O]C1CCCCS1 | 390.8 |
| C-O | [O]C(O)O + [CH]1CCCCS1 | 366.2 |
| O-H | [O]C(O)OC1CCCCS1 + hydrogen atom, [H] | 465.8 |
| C-H | O[C](O)OC1CCCCS1 + hydrogen atom, [H] | 405.2 |
| C-H | OC(O)O[C]1CCCCS1 + hydrogen atom, [H] | 396.0 |
| C-H | OC(O)OC1[CH]CCCS1 + hydrogen atom, [H] | 417.1 |
| C-H | OC(O)OC1C[CH]CCS1 + hydrogen atom, [H] | 417.4 |
| C-H | OC(O)OC1CC[CH]CS1 + hydrogen atom, [H] | 411.6 |
| C-H | OC(O)OC1CCC[CH]S1 + hydrogen atom, [H] | 400.9 |

**OC(ONc1c[nH]cn1)c1ncccn1**

| bond | radicals formed | bond dissociation enthalpy (kJ/mol) |
| --- | --- | --- |
| C-O | hydroxyl radical, [OH] + [CH](ONc1c[nH]cn1)c1ncccn1 | 385.0 |
| C-O | O[CH]c1ncccn1 + [O]Nc1c[nH]cn1 | 173.2 |
| N-O | [O]C(O)c1ncccn1 + [NH]c1c[nH]cn1 | 177.3 |
| C-N | [NH]OC(O)c1ncccn1 + [c]1c[nH]cn1 | 385.9 |
| C-C | O[CH]ONc1c[nH]cn1 + [c]1ncccn1 | 420.0 |
| O-H | [O]C(ONc1c[nH]cn1)c1ncccn1 + hydrogen atom, [H] | 469.1 |
| C-H | O[C](ONc1c[nH]cn1)c1ncccn1 + hydrogen atom, [H] | 355.6 |
| N-H | OC(O[N]c1c[nH]cn1)c1ncccn1 + hydrogen atom, [H] | 323.9 |
| C-H | OC(ONc1[c][nH]cn1)c1ncccn1 + hydrogen atom, [H] | 499.7 |
| N-H | OC(ONC1=C[N]C=N1)c1ncccn1 + hydrogen atom, [H] | 356.2 |
| C-H | OC(ONc1c[nH][c]n1)c1ncccn1 + hydrogen atom, [H] | 490.9 |
| C-H | OC(ONc1c[nH]cn1)c1n[c]ccn1 + hydrogen atom, [H] | 448.9 |
| C-H | OC(ONc1c[nH]cn1)c1nc[c]cn1 + hydrogen atom, [H] | 480.9 |

**OC(S)Cc1cnoc1**

| bond | radicals formed | bond dissociation enthalpy (kJ/mol) |
| --- | --- | --- |
| C-O | hydroxyl radical, [OH] + S[CH]Cc1cnoc1 | 384.8 |
| C-S | O[CH]Cc1cnoc1 + sulfanyl radical, [SH] | 307.6 |
| C-C | O[CH]S + [CH2]c1cnoc1 | 314.9 |
| C-C | [CH2]C(O)S + [c]1cnoc1 | 468.5 |
| O-H | [O]C(S)Cc1cnoc1 + hydrogen atom, [H] | 437.4 |
| C-H | O[C](S)Cc1cnoc1 + hydrogen atom, [H] | 388.6 |
| S-H | OC([S])Cc1cnoc1 + hydrogen atom, [H] | 370.7 |
| C-H | OC(S)[CH]c1cnoc1 + hydrogen atom, [H] | 386.8 |
| C-H | OC(S)Cc1[c]noc1 + hydrogen atom, [H] | 492.2 |
| C-H | OC(S)Cc1[c]onc1 + hydrogen atom, [H] | 496.8 |